Electron affinities of radicals (calculated, isolated molecules, 298.15 K, ±2 kJ/mol)

radical	anion	electron affinity (kJ/mol)
C=C[C](C=O)c1ccccc1	C=C[C-](C=O)c1ccccc1	205